**Electron affinities of radicals, computed (isolated molecules, 298.15 K, machine-learned potential, ±2 kJ/mol)**

radical: anion | electron affinity (kJ/mol)
- CN(CS(C)(=O)=O)C(=O)[CH]Br: CN(CS(C)(=O)=O)C(=O)[CH-]Br | 244.5
- CN([CH]S(C)(=O)=O)C(=O)CBr: CN([CH-]S(C)(=O)=O)C(=O)CBr | 247.4
- [CH2]S(=O)(=O)CN(C)C(=O)CBr: [CH2-]S(=O)(=O)CN(C)C(=O)CBr | 269.9